## Conformers of NCSc1nnon1, calculated (gas phase, atoms numbered as in the SMILES, hydrogens last, ±0.4 kJ/mol)

conformer: shape, ΔE (kJ/mol)
1: H9-N1-C2-S3 55°; N1-C2-S3-C4 71°; C2-S3-C4-N5 -8°, 0.0
2: H9-N1-C2-S3 62°; N1-C2-S3-C4 179°; C2-S3-C4-N5 -179°, 5.3
3: H9-N1-C2-S3 -156°; N1-C2-S3-C4 -71°; C2-S3-C4-N5 -176°, 9.1
4: H9-N1-C2-S3 62°; N1-C2-S3-C4 180°; C2-S3-C4-N5 0°, 9.3
5: H9-N1-C2-S3 -156°; N1-C2-S3-C4 -74°; C2-S3-C4-N5 9°, 12.4